Electron affinities of radicals (computed, isolated molecules, 298.15 K, machine-learned potential, ±0.5 kcal/mol):

radical	anion	electron affinity (kcal/mol)
[O]N=CC1C2CCCC12	[O-]N=CC1C2CCCC12	33.0
[O]N=CC1CC(Br)CS1	[O-]N=CC1CC(Br)CS1	45.6